Computed positions (Å), relaxed molecules. Atoms in the order of the SMILES, hydrogens last

atom x y z
C1 -1.493 -2.158 -2.253
C2 -0.699 -2.183 -1.187
C3 0.191 -1.042 -0.847
O4 -0.169 -0.547 0.435
C5 -0.341 0.796 0.548
O6 -0.276 1.563 -0.374
C7 -0.625 1.171 1.970
C8 -0.890 2.653 2.099
F9 -1.154 2.935 3.430
O10 1.515 -1.554 -0.763
C11 2.516 -0.665 -0.906
F12 3.655 -1.330 -0.877
F13 2.538 0.248 0.069
F14 2.443 0.002 -2.059
H15 -1.511 -1.304 -2.916
H16 -2.142 -2.987 -2.488
H17 -0.667 -3.028 -0.511
H18 0.137 -0.237 -1.575
H19 0.231 0.878 2.579
H20 -1.478 0.593 2.324
H21 -0.028 3.239 1.792
H22 -1.753 2.955 1.511

Bonds of each atom but hydrogen, with their lengths:
C1: C2 1.329, H15 1.081, H16 1.079
C2: C1 1.329, C3 1.486, H17 1.083
C3: C2 1.486, O4 1.421, O10 1.422, H18 1.087
O4: C3 1.421, C5 1.359
C5: O4 1.359, O6 1.201, C7 1.498
O6: C5 1.201
C7: C5 1.498, C8 1.511, H19 1.091, H20 1.089
C8: C7 1.511, F9 1.386, H21 1.087, H22 1.087
F9: C8 1.386
O10: C3 1.422, C11 1.346
C11: O10 1.346, F12 1.319, F13 1.336, F14 1.334
F12: C11 1.319
F13: C11 1.336
F14: C11 1.334

Double bonds: C1=C2, C5=O6

SMILES: C=C[C@@H](OC(=O)CCF)OC(F)(F)F

---

atom x y z
O1 -0.144 0.656 1.187
C2 0.081 -0.028 0.242
C3 0.153 0.391 -1.201
C4 0.733 1.781 -1.333
Cl5 2.462 1.778 -0.899
O6 0.273 -1.400 0.306
O7 0.215 -1.842 1.638
N8 -1.214 -1.966 2.043
O9 -1.275 -2.348 3.166
O10 -2.030 -1.684 1.227
H11 0.724 -0.334 -1.776
H12 -0.873 0.386 -1.576
H13 0.661 2.133 -2.358
H14 0.236 2.477 -0.665

Bonds of each atom but hydrogen, with their lengths:
O1: C2 1.188
C2: O1 1.188, C3 1.504, O6 1.387
C3: C2 1.504, C4 1.512, H11 1.087, H12 1.092
C4: C3 1.512, Cl5 1.783, H13 1.086, H14 1.085
Cl5: C4 1.783
O6: C2 1.387, O7 1.405
O7: O6 1.405, N8 1.490
N8: O7 1.490, O9 1.188, O10 1.188
O9: N8 1.188
O10: N8 1.188

Double bonds: O1=C2, N8=O9

SMILES: O=C(CCCl)OO[N+](=O)[O-]

---

atom x y z
C1 -3.737 -1.034 -0.423
C2 -2.507 -0.328 -0.758
C3 -1.482 0.259 -1.040
Si4 0.055 1.145 -1.414
O5 1.286 0.561 -0.502
C6 1.208 0.540 0.913
C7 2.413 -0.142 1.530
N8 3.323 -0.608 0.652
O9 2.505 -0.240 2.739
H10 -4.021 -1.711 -1.227
H11 -3.602 -1.619 0.485
H12 -4.549 -0.329 -0.260
H13 0.461 0.937 -2.808
H14 -0.152 2.576 -1.128
H15 1.166 1.552 1.318
H16 0.320 -0.001 1.249
H17 4.140 -1.070 1.003
H18 3.173 -0.486 -0.332

Bonds of each atom but hydrogen, with their lengths:
C1: C2 1.457, H10 1.089, H11 1.089, H12 1.088
C2: C1 1.457, C3 1.214
C3: C2 1.214, Si4 1.813
Si4: C3 1.813, O5 1.640, H13 1.467, H14 1.474
O5: Si4 1.640, C6 1.417
C6: O5 1.417, C7 1.516, H15 1.091, H16 1.093
C7: C6 1.516, N8 1.348, O9 1.216
N8: C7 1.348, H17 1.002, H18 1.003
O9: C7 1.216

Double bond: C7=O9
Triple bond: C2#C3

SMILES: CC#C[SiH2]OCC(N)=O

---

atom x y z
C1 2.688 0.866 0.712
C2 1.808 0.128 0.015
C3 2.259 -0.573 -1.237
C4 0.406 -0.016 0.453
C5 0.006 0.684 1.723
C6 -0.453 -0.766 -0.266
C7 -1.906 -1.004 0.011
C8 -2.782 -0.084 -0.837
O9 -2.566 1.282 -0.533
H10 3.712 0.958 0.381
H11 2.416 1.389 1.616
H12 3.314 -0.380 -1.415
H13 1.700 -0.231 -2.108
H14 2.117 -1.651 -1.160
H15 -1.049 0.562 1.941
H16 0.204 1.754 1.650
H17 0.583 0.307 2.568
H18 -0.086 -1.228 -1.175
H19 -2.152 -0.853 1.061
H20 -2.156 -2.038 -0.237
H21 -2.601 -0.277 -1.900
H22 -3.834 -0.274 -0.635
H23 -1.624 1.447 -0.627

Bonds of each atom but hydrogen, with their lengths:
C1: C2 1.343, H10 1.080, H11 1.079
C2: C1 1.343, C3 1.504, C4 1.476
C3: C2 1.504, H12 1.087, H13 1.090, H14 1.090
C4: C2 1.476, C5 1.504, C6 1.348
C5: C4 1.504, H15 1.084, H16 1.091, H17 1.090
C6: C4 1.348, C7 1.498, H18 1.084
C7: C6 1.498, C8 1.527, H19 1.089, H20 1.092
C8: C7 1.527, O9 1.416, H21 1.095, H22 1.088
O9: C8 1.416, H23 0.961

Double bonds: C1=C2, C4=C6

SMILES: C=C(C)/C(C)=C/CCO

---

atom x y z
C1 -0.908 2.916 0.192
O2 -1.471 1.628 0.442
C3 -0.928 0.605 -0.246
C4 -1.574 -0.686 0.170
C5 -1.170 -1.085 1.593
C6 0.325 -1.248 1.754
O7 0.754 -2.263 0.851
N8 0.003 0.834 -1.077
C9 0.621 -0.252 -1.792
C10 2.121 -0.086 -1.746
F11 2.715 -1.085 -2.417
F12 2.537 1.058 -2.284
F13 2.591 -0.127 -0.488
H14 -1.449 3.596 0.841
H15 -1.036 3.193 -0.851
H16 0.153 2.920 0.425
H17 -1.318 -1.482 -0.520
H18 -2.653 -0.541 0.131
H19 -1.516 -0.330 2.298
H20 -1.658 -2.027 1.846
H21 0.836 -0.306 1.532
H22 0.558 -1.530 2.784
H23 1.712 -2.242 0.808
H24 0.415 -1.247 -1.400
H25 0.343 -0.213 -2.846

Bonds of each atom but hydrogen, with their lengths:
C1: O2 1.428, H14 1.085, H15 1.087, H16 1.086
O2: C1 1.428, C3 1.347
C3: O2 1.347, C4 1.502, N8 1.269
C4: C3 1.502, C5 1.532, H17 1.084, H18 1.089
C5: C4 1.532, C6 1.512, H19 1.089, H20 1.091
C6: C5 1.512, O7 1.425, H21 1.094, H22 1.093
O7: C6 1.425, H23 0.959
N8: C3 1.269, C9 1.440
C9: N8 1.440, C10 1.510, H24 1.089, H25 1.091
C10: C9 1.510, F11 1.342, F12 1.331, F13 1.344
F11: C10 1.342
F12: C10 1.331
F13: C10 1.344

Double bond: C3=N8

SMILES: CO/C(CCCO)=N/CC(F)(F)F

---

atom x y z
C1 0.935 1.415 0.594
C2 1.789 0.409 -0.168
C3 3.188 0.956 -0.412
C4 1.885 -0.925 0.591
C5 0.537 -1.555 0.768
O6 -0.025 -1.709 1.829
C7 -0.159 -2.060 -0.509
O8 0.503 -2.415 -1.457
C9 -1.670 -2.076 -0.479
C10 -2.177 -0.665 -0.446
C11 -2.739 0.006 0.605
C12 -3.048 1.359 0.296
C13 -2.702 1.694 -0.982
S14 -2.006 0.369 -1.813
H15 1.364 1.607 1.580
H16 -0.087 1.063 0.737
H17 0.888 2.362 0.056
H18 1.322 0.214 -1.137
H19 3.692 1.154 0.537
H20 3.145 1.892 -0.967
H21 3.797 0.251 -0.978
H22 2.316 -0.768 1.580
H23 2.514 -1.612 0.024
H24 -2.021 -2.619 -1.354
H25 -2.001 -2.581 0.428
H26 -2.912 -0.457 1.565
H27 -3.504 2.049 0.988
H28 -2.825 2.640 -1.481

Bonds of each atom but hydrogen, with their lengths:
C1: C2 1.524, H15 1.092, H16 1.090, H17 1.090
C2: C1 1.524, C3 1.522, C4 1.538, H18 1.093
C3: C2 1.522, H19 1.093, H20 1.089, H21 1.090
C4: C2 1.538, C5 1.498, H22 1.090, H23 1.090
C5: C4 1.498, O6 1.210, C7 1.540
O6: C5 1.210
C7: C5 1.540, O8 1.210, C9 1.511
O8: C7 1.210
C9: C7 1.511, C10 1.500, H24 1.088, H25 1.090
C10: C9 1.500, C11 1.368, S14 1.723
C11: C10 1.368, C12 1.422, H26 1.080
C12: C11 1.422, C13 1.366, H27 1.078
C13: C12 1.366, S14 1.712, H28 1.077
S14: C10 1.723, C13 1.712

Double bonds: C5=O6, C7=O8
Aromatic bonds: C10:C11, C10:S14, C11:C12, C12:C13, C13:S14

SMILES: CC(C)CC(=O)C(=O)Cc1cccs1